Effects of one substituent (computed, isolated molecules, 298.15 K, ±2 kJ/mol)

**Bond dissociation enthalpy**

substituent: molecule; product; bond dissociation enthalpy (kJ/mol)
phenyl: CC(=O)NCC(=O)N(C)Cc1ccccc1; C[N]C(=O)CNC(C)=O + [CH2]c1ccccc1; 333.2
cyano: CC(=O)NCC(=O)N(C)CC#N; C[N]C(=O)CNC(C)=O + [CH2]C#N; 337.2
carboxy: CC(=O)NCC(=O)N(C)CC(=O)O; C[N]C(=O)CNC(C)=O + [CH2]C(=O)O; 363.1
dihydroxyboryl: CC(=O)NCC(=O)N(C)CB(O)O; C[N]C(=O)CNC(C)=O + [CH2]B(O)O; 370.8
cyclobutyl: CC(=O)NCC(=O)N(C)CC1CCC1; C[N]C(=O)CNC(C)=O + [CH2]C1CCC1; 379.9
bromo: CC(=O)NCC(=O)N(C)CBr; C[N]C(=O)CNC(C)=O + [CH2]Br; 385.1
difluoromethyl: CC(=O)NCC(=O)N(C)CC(F)F; C[N]C(=O)CNC(C)=O + [CH2]C(F)F; 387.3
benzyl: CC(=O)NCC(=O)N(C)CCc1ccccc1; C[N]C(=O)CNC(C)=O + [CH2]Cc1ccccc1; 391.6

vinyl: C=CCOc1cccc(CN)c1; C=CCOc1c[c]cc(CN)c1 + [H]; 469.8
hydroxy: NCc1cccc(OCO)c1; NCc1c[c]cc(OCO)c1 + [H]; 470.4
H: COc1cccc(CN)c1; COc1c[c]cc(CN)c1 + [H]; 470.6
methoxycarbonyl: COC(=O)COc1cccc(CN)c1; COC(=O)COc1c[c]cc(CN)c1 + [H]; 471.1
acetyl: CC(=O)COc1cccc(CN)c1; CC(=O)COc1c[c]cc(CN)c1 + [H]; 471.1
fluoro: NCc1cccc(OCF)c1; NCc1c[c]cc(OCF)c1 + [H]; 471.2
methylsulfonyl: CS(=O)(=O)COc1cccc(CN)c1; CS(=O)(=O)COc1c[c]cc(CN)c1 + [H]; 471.6
bromo: NCc1cccc(OCBr)c1; NCc1c[c]cc(OCBr)c1 + [H]; 472.0

**Proton affinity**

substituent: molecule; product; proton affinity (kJ/mol)
H: O=C(O)N[N+](=O)[O-]; O=[N+]([O-])NC(O)=[OH+]; 768.6
methylsulfonyl: CS(=O)(=O)N(C(=O)O)[N+](=O)[O-]; CS(=O)(=O)N(C(O)=[OH+])[N+](=O)[O-]; 786.1
hydroxymethyl: O=C(O)N(CO)[N+](=O)[O-]; O=[N+]([O-])N(CO)C(O)=[OH+]; 787.8
phenoxy: O=C(O)N(Oc1ccccc1)[N+](=O)[O-]; O=[N+]([O-])N(Oc1ccccc1)C(O)=[OH+]; 795.5
propynyl: CC#CN(C(=O)O)[N+](=O)[O-]; CC#CN(C(O)=[OH+])[N+](=O)[O-]; 797.4
methoxymethyl: COCN(C(=O)O)[N+](=O)[O-]; COCN(C(O)=[OH+])[N+](=O)[O-]; 799.3
silyl: O=C(O)N([SiH3])[N+](=O)[O-]; O=[N+]([O-])N([SiH3])C(O)=[OH+]; 799.3
4-chlorophenyl: O=C(O)N(c1ccc(Cl)cc1)[N+](=O)[O-]; O=[N+]([O-])N(C(O)=[OH+])c1ccc(Cl)cc1; 812.9